# Bond strengths, computed (isolated molecules, 298.15 K, some bonds left out, from a machine-learned potential, ±0.019 eV)

## O=C(O)CCCOO

bond: radicals formed; bond dissociation enthalpy (eV)
- O-O: [O]CCCC(=O)O + [OH]; 1.910
- C-O: [CH2]CCC(=O)O + [O]O; 3.087
- O-H: [O]OCCCC(=O)O + [H]; 3.703
- C-C: [CH2]C(=O)O + [CH2]COO; 3.805
- C-H: O=C(O)[CH]CCOO + [H]; 3.949
- C-C: O=[C]O + [CH2]CCOO; 4.072
- C-H: O=C(O)C[CH]COO + [H]; 4.225
- O-H: [O]C(=O)CCCOO + [H]; 4.686
- C-O: O=[C]CCCOO + [OH]; 4.699

## O=CCCOO

- O-O: [O]CCC=O + [OH]; 1.939
- C-O: [CH2]CC=O + [O]O; 3.023
- C-C: [CH]=O + [CH2]COO; 3.649
- O-H: [O]OCCC=O + [H]; 3.721
- C-H: O=[C]CCOO + [H]; 3.886
- C-H: O=C[CH]COO + [H]; 3.949

## OCCCCOO

- O-O: [O]CCCCO + [OH]; 1.941
- C-O: [CH2]CCCO + [O]O; 3.132
- O-H: [O]OCCCCO + [H]; 3.753
- C-C: [CH2]O + [CH2]CCOO; 3.818
- C-C: [CH2]CO + [CH2]COO; 3.986
- C-H: O[CH]CCCOO + [H]; 4.121
- C-O: [OH] + [CH2]CCCOO; 4.171
- C-H: OCC[CH]COO + [H]; 4.220
- C-H: OC[CH]CCOO + [H]; 4.263
- O-H: [O]CCCCOO + [H]; 4.579

## OOCCBr

- O-O: [OH] + [O]CCBr; 1.915
- C-O: [O]O + [CH2]CBr; 2.925
- C-Br: [CH2]COO + [Br]; 3.089
- O-H: [O]OCCBr + [H]; 3.749
- C-H: OOC[CH]Br + [H]; 4.300

## OOCCC(F)(F)F

- O-O: [OH] + [O]CCC(F)(F)F; 1.929
- C-O: [O]O + [CH2]CC(F)(F)F; 3.028
- O-H: [O]OCCC(F)(F)F + [H]; 3.751
- C-C: [CH2]COO + F[C](F)F; 4.387
- C-H: OOC[CH]C(F)(F)F + [H]; 4.460
- C-F: OOCC[C](F)F + [F]; 5.514

## OOCCC1CC1

- O-O: [OH] + [O]CCC1CC1; 1.901
- C-O: [O]O + [CH2]CC1CC1; 3.038
- O-H: [O]OCCC1CC1 + [H]; 3.679
- C-H: OOC[CH]C1CC1 + [H]; 4.183
- C-C: [CH2]COO + [CH]1CC1; 4.291
- C-H: OOCC[C]1CC1 + [H]; 4.615
- C-H: OOCCC1[CH]C1 + [H]; 4.722